**Dissociation curves (calculated, isolated molecules, molecules kept rigid in the shapes that they have in contact, zero with the same shapes far apart, machine-learned potential, ±0.4 kJ/mol)**

hydrogen cyanide, C#N and [SiH4], N···Si

distance (Å): energy (kJ/mol)
2.92: -2
3.12: -5
3.32: -6
3.52: -6
3.72: -5
4.02: -4
4.32: -3
4.82: -2
5.32: -1
6.32: 0
7.32: 0
9.32: 0

O=[N+]([O-])/C=C/Cl and dimethyl sulfide, CSC, H···S

2.21: -11
2.41: -20
2.61: -22
2.81: -21
3.01: -18
3.31: -14
3.61: -11
4.11: -7
4.61: -4
5.61: -2
6.61: -1
8.61: 0

methyl formate, COC=O and carbon disulfide, S=C=S, C···S

3.14: -4
3.34: -8
3.54: -9
3.74: -9
3.94: -8
4.24: -6
4.54: -4
5.04: -3
5.54: -1
6.54: -1
7.54: 0
9.54: 0

tetramethylammonium, C[N+](C)(C)C and sulfur dioxide, O=S=O, H···S

2.78: -24
2.98: -30
3.18: -32
3.38: -31
3.58: -29
3.88: -25
4.18: -22
4.68: -17
5.18: -14
6.18: -10
7.18: -7
9.18: -4

chlorine, ClCl and carbon disulfide, S=C=S, Cl···S

2.92: -3
3.12: -7
3.32: -8
3.52: -8
3.72: -7
4.02: -5
4.32: -4
4.82: -2
5.32: -1
6.32: 0
7.32: 0
9.32: 0

water, O and methylphosphine, CP, H···P

2.16: -6
2.36: -13
2.56: -15
2.76: -14
2.96: -12
3.26: -9
3.56: -7
4.06: -4
4.56: -3
5.56: -1
6.56: -1
8.56: 0